# Proton affinities, calculated (gas phase, 298.15 K, machine-learned potential, ±0.4 kcal/mol)

## COCOCC=O

| ion formed | atom | proton affinity (kcal/mol) |
| --- | --- | --- |
| C[OH+]COCC=O | O | 205.6 |
| COC[OH+]CC=O | O | 194.3 |

## COCOCCC(=O)O

| ion formed | atom | proton affinity (kcal/mol) |
| --- | --- | --- |
| C[OH+]COCCC(=O)O | O | 210.6 |
| COCOCCC(O)=[OH+] | O | 208.9 |
| COC[OH+]CCC(=O)O | O | 204.6 |

## COCOCCC(C)=O

| ion formed | atom | proton affinity (kcal/mol) |
| --- | --- | --- |
| C[OH+]COCCC(C)=O | O | 214.2 |
| COCOCCC(C)=[OH+] | O | 213.7 |
| COC[OH+]CCC(C)=O | O | 209.4 |

## COCOCCCO

| ion formed | atom | proton affinity (kcal/mol) |
| --- | --- | --- |
| C[OH+]COCCCO | O | 210.0 |
| COC[OH+]CCCO | O | 209.2 |

## COCOCCO

| ion formed | atom | proton affinity (kcal/mol) |
| --- | --- | --- |
| C[OH+]COCCO | O | 208.8 |
| COC[OH+]CCO | O | 199.1 |

## COCOCCl

| ion formed | atom | proton affinity (kcal/mol) |
| --- | --- | --- |
| C[OH+]COCCl | O | 191.9 |
| COC[OH+]CCl | O | 184.7 |